Geometry and vibrations, calculated (isolated molecules, Å, at the energy minimum)

**c1nc(NC[C@@]23CCC[C@@H]2CCN3)ns1, C10H16N4S**

Vibrational wavenumbers, cm⁻¹: 27, 53, 72, 103, 153, 165, 210, 233, 275, 289, 373, 394, 413, 496, 501, 558, 572, 601, 608, 649, 676, 750, 756, 780, 824, 855, 857, 859, 865, 882, 898, 925, 931, 943, 965, 1002, 1010, 1028, 1052, 1069, 1077, 1097, 1133, 1159, 1172, 1199, 1207, 1233, 1246, 1254, 1279, 1287, 1301, 1309, 1320, 1341, 1345, 1352, 1366, 1372, 1390, 1436, 1470, 1490, 1493, 1499, 1508, 1512, 1518, 1533, 1592, 2991, 3029, 3033, 3040, 3046, 3048, 3059, 3087, 3093, 3099, 3100, 3107, 3113, 3229, 3499, 3588
Zero-point energy: 696 kJ/mol
Entropy at 298.15 K (vibrations below 60 cm^-1 counted as 60): 476.2 J/(mol K)
Rotational constants (GHz): 1.371, 0.246, 0.238

31
c1nc(NC[C@@]23CCC[C@@H]2CCN3)ns1 C10H16N4S
H -1.749 -0.127 -1.316
H 2.889 -0.827 1.182
C 0.287 0.977 2.620
C 1.140 -1.982 1.660
C -1.084 1.179 1.977
C -1.862 0.577 -4.994
H 1.718 1.227 1.012
N -0.854 0.024 -1.757
C 0.158 0.563 -0.877
H 0.421 -2.058 2.479
C 0.421 -1.656 0.351
H 1.137 0.426 -1.335
H 1.093 -1.823 -0.492
C 0.101 -0.160 0.458
H -1.105 2.110 1.408
H 0.021 1.641 -0.726
N -2.043 0.129 -3.784
C 1.142 0.422 1.471
N -1.238 0.054 1.048
C -0.917 0.440 -3.050
N 0.073 1.095 -3.626
H -1.485 -0.767 1.588
H -1.909 1.203 2.685
H -0.475 -2.251 0.173
H 0.206 0.232 3.416
S -0.357 1.350 -5.199
H 1.691 -2.921 1.624
H 0.704 1.884 3.054
H 2.428 -0.669 2.874
C 2.037 -0.761 1.861
H -2.590 0.468 -5.783

**CN[C@@]1(O)CCSCC[C@H]1CO[C@@H]1CCCc2cncnc21, C16H25N3O2S**

Vibrational wavenumbers, cm⁻¹: 24, 35, 49, 71, 97, 102, 118, 129, 146, 178, 202, 207, 217, 247, 260, 272, 290, 292, 319, 331, 347, 388, 397, 420, 439, 451, 466, 486, 502, 523, 559, 565, 583, 605, 623, 651, 660, 713, 733, 741, 812, 823, 845, 848, 868, 911, 912, 916, 932, 942, 959, 992, 1004, 1008, 1029, 1037, 1042, 1070, 1086, 1087, 1093, 1116, 1120, 1136, 1142, 1152, 1157, 1159, 1180, 1191, 1203, 1212, 1220, 1229, 1232, 1243, 1270, 1273, 1279, 1296, 1308, 1315, 1320, 1337, 1346, 1362, 1370, 1379, 1382, 1384, 1390, 1392, 1425, 1434, 1445, 1455, 1477, 1479, 1483, 1491, 1493, 1496, 1499, 1504, 1506, 1528, 1529, 1581, 1604, 1625, 2987, 3001, 3015, 3020, 3027, 3033, 3035, 3042, 3045, 3056, 3063, 3071, 3080, 3084, 3087, 3097, 3098, 3101, 3104, 3114, 3115, 3155, 3186, 3498, 3756
Zero-point energy: 1069 kJ/mol
Entropy at 298.15 K (vibrations below 60 cm^-1 counted as 60): 611.7 J/(mol K)
Rotational constants (GHz): 0.567, 0.141, 0.125

47
CN[C@@]1(O)CCSCC[C@H]1CO[C@@H]1CCCc2cncnc21 C16H25N3O2S
C 1.334 0.361 -1.790
C 2.247 -0.531 -2.612
C -3.261 -0.019 -0.331
O -0.306 -2.056 0.927
H 5.148 2.369 0.040
H -1.141 -0.304 3.806
N -0.942 0.111 1.751
H -0.883 1.142 -0.668
H 1.665 -0.986 -3.412
C 4.302 0.755 -2.014
H 0.121 0.839 3.380
C 3.419 0.272 -3.158
C -1.363 -1.101 1.082
H -0.261 0.593 1.176
C -4.463 -0.937 -0.110
H -3.178 0.006 2.643
H 3.042 1.131 -3.720
C -1.904 -0.734 -0.319
H -3.789 -1.402 3.506
S -5.059 -1.056 1.594
H 0.835 1.072 -2.461
C 3.493 1.370 -0.904
H -1.798 -2.308 2.751
H 5.044 1.473 -2.366
C -2.376 -1.864 1.939
H -2.006 -1.683 -0.852
N 1.429 1.691 0.248
H 4.004 -0.330 -3.851
H 0.374 -0.894 3.105
C 4.084 2.160 0.079
H -4.242 -1.936 -0.490
C -3.507 -1.024 2.523
C -0.945 0.146 -1.111
H 1.544 2.836 1.950
C 2.120 1.168 -0.773
H -5.327 -0.568 -0.661
N 3.413 2.695 1.096
C 2.110 2.419 1.127
H 4.859 -0.094 -1.607
H 0.280 -1.703 0.248
H -1.321 0.250 -2.135
O 0.356 -0.443 -1.162
H -3.380 0.441 -1.317
C -0.362 -0.087 3.075
H -3.257 0.797 0.394
H -2.763 -2.700 1.356
H 2.610 -1.339 -1.971

**C#Cn1cnc([C@@](C)(C[N+](=O)[O-])[C@H]2SCO[C@@H]2Br)c1[Si](C)(C)C, C14H20BrN3O3SSi**

Vibrational wavenumbers, cm⁻¹: 33, 40, 42, 46, 65, 76, 86, 87, 118, 127, 135, 146, 150, 154, 163, 166, 179, 194, 217, 222, 238, 248, 255, 262, 282, 313, 317, 323, 337, 364, 383, 439, 468, 470, 499, 528, 553, 574, 596, 637, 645, 660, 665, 681, 690, 696, 700, 711, 736, 741, 769, 785, 788, 801, 806, 844, 868, 873, 875, 906, 932, 960, 967, 981, 984, 1008, 1024, 1085, 1116, 1135, 1158, 1198, 1222, 1228, 1231, 1238, 1249, 1277, 1289, 1291, 1301, 1324, 1332, 1344, 1360, 1363, 1392, 1409, 1419, 1459, 1466, 1468, 1469, 1478, 1483, 1487, 1490, 1494, 1508, 1515, 1560, 1598, 2214, 3021, 3028, 3031, 3057, 3065, 3096, 3101, 3106, 3109, 3131, 3134, 3137, 3140, 3153, 3156, 3162, 3174, 3198, 3260, 3467
Zero-point energy: 867 kJ/mol
Entropy at 298.15 K (vibrations below 60 cm^-1 counted as 60): 715.9 J/(mol K)
Rotational constants (GHz): 0.310, 0.144, 0.139

43
C#Cn1cnc([C@@](C)(C[N+](=O)[O-])[C@H]2SCO[C@@H]2Br)c1[Si](C)(C)C C14H20BrN3O3SSi
H 1.823 2.689 -0.608
H 2.971 -1.691 1.143
H -0.996 -2.562 2.775
Si 0.531 -1.830 0.934
C 0.498 -1.101 4.768
H -3.505 -0.289 -2.945
H -1.805 -2.550 1.203
N 0.102 2.285 1.624
H -0.689 -3.854 1.612
Br -0.907 -0.700 -4.153
N 0.332 0.367 2.684
C 1.322 2.028 -1.307
H -0.085 -0.331 -1.570
H -1.864 2.811 -0.389
H 0.288 2.221 3.743
H -4.106 1.162 -2.074
O -2.357 1.415 -3.066
H -1.003 3.270 -1.863
C -1.079 0.906 -3.005
H 1.245 2.483 -2.290
H 0.569 -1.705 5.638
C -3.233 0.577 -2.343
H -0.340 -2.313 -1.372
C -0.870 -2.782 1.716
C 2.194 -2.246 1.672
C -0.070 1.661 -0.744
H -0.403 1.622 -3.458
C -0.734 0.533 -1.561
C 0.616 -2.359 -0.851
O 2.162 0.277 -2.570
S -2.334 0.039 -0.844
H -0.380 3.748 -0.270
O 2.852 0.462 -0.520
C 0.243 0.015 1.316
C -0.880 2.961 -0.826
N 2.195 0.836 -1.480
C 0.083 1.250 0.706
C 0.246 1.728 2.786
H 2.271 -2.021 2.733
H 0.904 -3.413 -0.806
C 0.424 -0.440 3.765
H 1.378 -1.850 -1.440
H 2.392 -3.311 1.537

**O=C/C=C\CF, C4H5FO**

Vibrational wavenumbers, cm⁻¹: 61, 178, 196, 336, 394, 464, 660, 821, 958, 977, 1025, 1047, 1049, 1069, 1218, 1259, 1363, 1421, 1446, 1478, 1662, 1743, 2966, 3073, 3121, 3176, 3197
Zero-point energy: 217 kJ/mol
Entropy at 298.15 K (vibrations below 60 cm^-1 counted as 60): 331.6 J/(mol K)
Rotational constants (GHz): 8.335, 2.128, 1.713

11
O=C/C=C\CF C4H5FO
H -2.154 0.481 -0.182
H -1.540 0.757 2.180
H 1.333 -1.237 0.030
H 1.732 0.457 -0.240
F 1.759 -0.725 -1.873
C -1.125 0.280 0.083
H -0.584 -0.191 -1.888
C 1.194 -0.397 -0.648
C -0.743 0.436 1.492
C -0.251 -0.091 -0.863
O 0.380 0.230 1.908

**O=C=C/C=C/CO, C5H6O2**

Vibrational wavenumbers, cm⁻¹: 62, 115, 140, 207, 292, 329, 413, 491, 514, 608, 644, 827, 945, 981, 1034, 1088, 1127, 1157, 1211, 1274, 1328, 1355, 1412, 1441, 1514, 1700, 2183, 3018, 3094, 3151, 3159, 3206, 3835
Zero-point energy: 262 kJ/mol
Entropy at 298.15 K (vibrations below 60 cm^-1 counted as 60): 362.2 J/(mol K)
Rotational constants (GHz): 13.841, 0.857, 0.846

13
O=C=C/C=C/CO C5H6O2
C -0.269 -0.420 -1.848
H -0.389 1.459 -0.700
H 0.624 -1.125 0.589
O -1.622 -0.458 -2.292
H 0.280 1.763 1.774
H 0.111 -1.429 -1.664
C 0.521 0.711 1.746
O 1.384 -0.277 3.852
C 0.980 0.186 2.868
C 0.352 -0.077 0.535
H 0.289 -0.000 -2.684
C -0.102 0.416 -0.624
H -2.158 -0.750 -1.553

**O=C=C/C=C\CO, C5H6O2**

Vibrational wavenumbers, cm⁻¹: 44, 86, 138, 250, 264, 322, 481, 519, 565, 616, 647, 758, 942, 985, 993, 1062, 1122, 1152, 1214, 1275, 1338, 1358, 1415, 1474, 1518, 1690, 2183, 3035, 3095, 3164, 3184, 3216, 3835
Zero-point energy: 263 kJ/mol
Entropy at 298.15 K (vibrations below 60 cm^-1 counted as 60): 363.2 J/(mol K)
Rotational constants (GHz): 10.367, 0.984, 0.941

13
O=C=C/C=C\CO C5H6O2
H 0.096 -0.433 1.620
O -3.385 0.975 -1.822
H -1.685 -0.008 0.576
O 1.767 -1.592 1.199
H 1.996 0.421 -0.662
C -2.476 0.695 -1.160
C 1.040 0.250 -0.183
H 0.037 0.951 -1.870
H 1.676 0.302 1.852
C -1.441 0.378 -0.402
C 1.095 -0.337 1.188
H 1.353 -2.147 0.535
C -0.073 0.545 -0.872